## Computed isomers (isolated molecules, 298.15 K)

### C8H12O2 (±0.2 kcal/mol)

{"isomer": "CC/C=C/C(=O)CC(C)=O", "relative_enthalpy_kcal_per_mol": 0.0}
{"isomer": "CC/C=C\\C(=O)CC(C)=O", "relative_enthalpy_kcal_per_mol": 2.9}

### C7H9BO3S (±0.2 kcal/mol)

{"isomer": "OB(O)CO/C=C\\c1cccs1", "relative_enthalpy_kcal_per_mol": 0.0}
{"isomer": "OB(O)CO/C=C/c1cccs1", "relative_enthalpy_kcal_per_mol": 2.2}

### C5H7ClN2O (±0.4 kcal/mol)

{"isomer": "N#CCCN(C=O)CCl", "relative_enthalpy_kcal_per_mol": 0.0}
{"isomer": "CN(CCl)C(=O)CC#N", "relative_enthalpy_kcal_per_mol": 1.6}
{"isomer": "CN(CC#N)C(=O)CCl", "relative_enthalpy_kcal_per_mol": 6.2}
{"isomer": "COc1cc(CCl)[nH]n1", "relative_enthalpy_kcal_per_mol": 19.0}
{"isomer": "CCOc1cc(Cl)[nH]n1", "relative_enthalpy_kcal_per_mol": 19.1}
{"isomer": "CN(C)c1coc(Cl)n1", "relative_enthalpy_kcal_per_mol": 21.0}
{"isomer": "N#CN1CCO[C@H](Cl)C1", "relative_enthalpy_kcal_per_mol": 21.6}
{"isomer": "CO/C(CCl)=N/CC#N", "relative_enthalpy_kcal_per_mol": 22.3}
{"isomer": "C#CCNC(=O)NCCl", "relative_enthalpy_kcal_per_mol": 25.9}
{"isomer": "C#CCNC(=O)[C@H](N)Cl", "relative_enthalpy_kcal_per_mol": 29.6}
{"isomer": "C#C[C@H](N)C(=O)NCCl", "relative_enthalpy_kcal_per_mol": 31.9}
{"isomer": "N#CC[C@H](CCCl)N=O", "relative_enthalpy_kcal_per_mol": 54.2}

### C9H12FN5 (±0.7 kcal/mol)

{"isomer": "F[C@H](CCCc1nc[nH]n1)c1cnc[nH]1", "relative_enthalpy_kcal_per_mol": 0.0}
{"isomer": "CN(C)c1cc2nn(CN)nc2cc1F", "relative_enthalpy_kcal_per_mol": 30.2}